# Calculated reaction enthalpies from bond strengths (isolated molecules, 298.15 K, bond dissociation enthalpies in kJ/mol, ±2 kJ/mol)

OCC(CO)c1ccc(C(F)(F)F)cc1 + water (O) -> OC(F)(F)F + OCC(CO)c1ccccc1
Broken: C-C in OCC(CO)c1ccc(C(F)(F)F)cc1 462.8, O-H in water (O) 496.4
Formed: C-O in OC(F)(F)F 479.6, C-H in OCC(CO)c1ccccc1 472.4
ΔH = 959.2 - 952.0 = 7.2 kJ/mol

N#CC1CC1NC(=O)O + water (O) -> N#CC1CC1O + NC(=O)O
Broken: C-N in N#CC1CC1NC(=O)O 439.7, O-H in water (O) 496.4
Formed: C-O in N#CC1CC1O 433.1, N-H in NC(=O)O 475.7
ΔH = 936.1 - 908.8 = 27.3 kJ/mol

CC(=O)Oc1ccc(S(C)=O)cc1 + hydrogen chloride (Cl) -> CC(=O)OCl + methylsulfinylbenzene (CS(=O)c1ccccc1)
Broken: O-C in CC(=O)Oc1ccc(S(C)=O)cc1 419.5, Cl-H in hydrogen chloride (Cl) 431.1
Formed: O-Cl in CC(=O)OCl 196.7, C-H in methylsulfinylbenzene (CS(=O)c1ccccc1) 473.1
ΔH = 850.6 - 669.8 = 180.8 kJ/mol

Clc1cccc(Cl)n1 + chlorine (ClCl) -> hydrogen chloride (Cl) + Clc1ccc(Cl)c(Cl)n1
Broken: H-C in Clc1cccc(Cl)n1 483.4, Cl-Cl in chlorine (ClCl) 242.0
Formed: H-Cl in hydrogen chloride (Cl) 431.1, C-Cl in Clc1ccc(Cl)c(Cl)n1 402.7
ΔH = 725.4 - 833.8 = -108.4 kJ/mol

CN(C)C=CCCN + hydrogen peroxide (OO) -> CN(C)C=CO + ethanolamine (NCCO)
Broken: C-C in CN(C)C=CCCN 427.2, O-O in hydrogen peroxide (OO) 209.5
Formed: C-O in CN(C)C=CO 454.3, C-O in ethanolamine (NCCO) 404.8
ΔH = 636.7 - 859.1 = -222.4 kJ/mol